Calculated conformers (isolated molecules, atoms numbered as in the SMILES, hydrogens last, machine-learned potential, ±0.4 kJ/mol)

CNc1nnncc1NN/C=N\O:

conformer	shape	relative energy (kJ/mol)
1	C1-N2-C3-N4 8°; C7-C8-N9-N10 11°; C8-N9-N10-C11 -141°; N9-N10-C11-N12 -157°; C11-N12-O13-H22 177°	0.00
2	C1-N2-C3-N4 -8°; C7-C8-N9-N10 -10°; C8-N9-N10-C11 -87°; N9-N10-C11-N12 -156°; C11-N12-O13-H22 178°	1.47
3	C1-N2-C3-N4 -7°; C7-C8-N9-N10 134°; C8-N9-N10-C11 -77°; N9-N10-C11-N12 -155°; C11-N12-O13-H22 177°	2.82
4	C1-N2-C3-N4 -116°; C7-C8-N9-N10 -18°; C8-N9-N10-C11 140°; N9-N10-C11-N12 158°; C11-N12-O13-H22 -178°	10.33
5	C1-N2-C3-N4 114°; C7-C8-N9-N10 18°; C8-N9-N10-C11 53°; N9-N10-C11-N12 -158°; C11-N12-O13-H22 177°	12.69

N#C[C@H]1CCCO[C@H]1S(=O)(=O)N[C@H]1N[C@H]2CCC[C@@H]2[C@H]1F:

conformer	shape	relative energy (kJ/mol)
1	O7-C8-S9-O10 84°; C8-S9-N12-C13 93°; S9-N12-C13-N14 141°; C2 on C3 equatorial; S9 on C8 axial	0.00
2	O7-C8-S9-O10 87°; C8-S9-N12-C13 91°; S9-N12-C13-N14 141°; C2 on C3 equatorial; S9 on C8 axial	0.09
3	O7-C8-S9-O10 169°; C8-S9-N12-C13 -99°; S9-N12-C13-N14 88°; C2 on C3 axial; S9 on C8 equatorial; hydrogen bond N14-H···O7 2.13 Å	5.99
4	O7-C8-S9-O10 -176°; C8-S9-N12-C13 71°; S9-N12-C13-N14 133°; C2 on C3 axial; S9 on C8 equatorial	15.31
5	O7-C8-S9-O10 -161°; C8-S9-N12-C13 -94°; S9-N12-C13-N14 145°; C2 on C3 equatorial; S9 on C8 axial	19.36

N#C[C@H]1CCCO[C@H]1S(=O)(=O)N[C@H]1N[C@@H]2CCC[C@H]2[C@H]1F:

conformer	shape	relative energy (kJ/mol)
1	O7-C8-S9-O10 -167°; C8-S9-N12-C13 -61°; S9-N12-C13-N14 84°; C2 on C3 axial; S9 on C8 equatorial; hydrogen bond N14-H···O7 2.29 Å	0.00
2	O7-C8-S9-O10 -37°; C8-S9-N12-C13 84°; S9-N12-C13-N14 150°; C2 on C3 equatorial; S9 on C8 axial	2.74
3	O7-C8-S9-O10 -35°; C8-S9-N12-C13 -113°; S9-N12-C13-N14 149°; C2 on C3 equatorial; S9 on C8 axial	2.82
4	O7-C8-S9-O10 59°; C8-S9-N12-C13 76°; S9-N12-C13-N14 127°; C2 on C3 equatorial; S9 on C8 axial	5.77
5	O7-C8-S9-O10 -171°; C8-S9-N12-C13 102°; S9-N12-C13-N14 89°; C2 on C3 axial; S9 on C8 equatorial	8.84

C#CC[C@H](C=C)OC/C=C/[S@](C)=O:

conformer	shape	relative energy (kJ/mol)
1	C2-C3-C4-C5 -171°; C3-C4-C5-C6 -109°; C3-C4-O7-C8 -156°; C4-O7-C8-C9 -174°; O7-C8-C9-C10 1°	0.00
2	C2-C3-C4-C5 64°; C3-C4-C5-C6 -108°; C3-C4-O7-C8 -159°; C4-O7-C8-C9 -169°; O7-C8-C9-C10 5°	2.95
3	C2-C3-C4-C5 64°; C3-C4-C5-C6 -128°; C3-C4-O7-C8 -77°; C4-O7-C8-C9 176°; O7-C8-C9-C10 -3°	7.54
4	C2-C3-C4-C5 -60°; C3-C4-C5-C6 -109°; C3-C4-O7-C8 -157°; C4-O7-C8-C9 -169°; O7-C8-C9-C10 2°	7.97
5	C2-C3-C4-C5 57°; C3-C4-C5-C6 119°; C3-C4-O7-C8 -169°; C4-O7-C8-C9 180°; O7-C8-C9-C10 1°	8.28

C#CC[C@H](C=C)OC/C=C/[S@@](C)=O:

conformer	shape	relative energy (kJ/mol)
1	C2-C3-C4-C5 -66°; C3-C4-C5-C6 119°; C3-C4-O7-C8 -169°; C4-O7-C8-C9 178°; O7-C8-C9-C10 0°	0.00
2	C2-C3-C4-C5 -60°; C3-C4-C5-C6 -109°; C3-C4-O7-C8 -157°; C4-O7-C8-C9 -175°; O7-C8-C9-C10 0°	0.84
3	C2-C3-C4-C5 59°; C3-C4-C5-C6 118°; C3-C4-O7-C8 -170°; C4-O7-C8-C9 -180°; O7-C8-C9-C10 0°	1.13
4	C2-C3-C4-C5 -64°; C3-C4-C5-C6 121°; C3-C4-O7-C8 -166°; C4-O7-C8-C9 84°; O7-C8-C9-C10 6°	2.16
5	C2-C3-C4-C5 57°; C3-C4-C5-C6 119°; C3-C4-O7-C8 -166°; C4-O7-C8-C9 -173°; O7-C8-C9-C10 -121°	10.65

CN[C@](C)(C#CS)Oc1nc(C(=O)O)sc1C(F)(F)F:

conformer	shape	relative energy (kJ/mol)
1	C1-N2-C3-C4 -178°; N2-C3-O8-C9 157°; C3-O8-C9-N10 37°; N10-C11-C12-O13 178°; C11-C12-O14-H29 0°; hydrogen bond O14-H···N10 2.13 Å	0.00
2	C1-N2-C3-C4 -60°; N2-C3-O8-C9 71°; C3-O8-C9-N10 -34°; N10-C11-C12-O13 -179°; C11-C12-O14-H29 180°	0.13
3	C1-N2-C3-C4 -176°; N2-C3-O8-C9 -59°; C3-O8-C9-N10 9°; N10-C11-C12-O13 -180°; C11-C12-O14-H29 -180°; hydrogen bond N2-H···N10 2.29 Å	4.75
4	C1-N2-C3-C4 -176°; N2-C3-O8-C9 -59°; C3-O8-C9-N10 9°; N10-C11-C12-O13 0°; C11-C12-O14-H29 -180°	6.33
5	C1-N2-C3-C4 -175°; N2-C3-O8-C9 -58°; C3-O8-C9-N10 7°; N10-C11-C12-O13 0°; C11-C12-O14-H29 -180°; hydrogen bond N2-H···N10 2.30 Å	6.55